**Calculated conformers (gas phase, atoms numbered as in the SMILES, hydrogens last, from a machine-learned potential, ±0.1 kcal/mol)**

CSC(=O)[C@]1(O)[C@H](CCO)CS[C@H]1S(C)(=O)=O:

| conformer | shape | ΔE (kcal/mol) |
| --- | --- | --- |
| 1 | C1-S2-C3-O4 4°; S2-C3-C5-O6 -25°; C3-C5-O6-H21 -70°; C5-C7-C8-C9 72°; C7-C8-C9-O10 -72°; hydrogen bond O6-H···O10 1.75 Å | 0.00 |
| 2 | C1-S2-C3-O4 0°; S2-C3-C5-O6 6°; C3-C5-O6-H21 83°; C5-C7-C8-C9 170°; C7-C8-C9-O10 -177°; hydrogen bond O6-H···O16 1.93 Å | 1.20 |
| 3 | C1-S2-C3-O4 -4°; S2-C3-C5-O6 19°; C3-C5-O6-H21 99°; C5-C7-C8-C9 98°; C7-C8-C9-O10 -176°; hydrogen bond O6-H···O16 1.80 Å | 2.51 |
| 4 | C1-S2-C3-O4 0°; S2-C3-C5-O6 12°; C3-C5-O6-H21 92°; C5-C7-C8-C9 167°; C7-C8-C9-O10 179°; hydrogen bond O6-H···O17 1.86 Å | 2.54 |
| 5 | C1-S2-C3-O4 6°; S2-C3-C5-O6 -32°; C3-C5-O6-H21 -61°; C5-C7-C8-C9 -43°; C7-C8-C9-O10 70°; hydrogen bond O6-H···O10 1.98 Å | 2.97 |

CSC(=O)[C@]1(O)[C@H](CCO)CS[C@@H]1S(C)(=O)=O:

| conformer | shape | ΔE (kcal/mol) |
| --- | --- | --- |
| 1 | C1-S2-C3-O4 1°; S2-C3-C5-O6 11°; C3-C5-O6-H21 69°; C5-C7-C8-C9 61°; C7-C8-C9-O10 47°; hydrogen bond O6-H···O17 2.09 Å; hydrogen bond O10-H···O6 2.19 Å | 0.00 |
| 2 | C1-S2-C3-O4 9°; S2-C3-C5-O6 -10°; C3-C5-O6-H21 -73°; C5-C7-C8-C9 78°; C7-C8-C9-O10 -70°; hydrogen bond O6-H···O10 1.76 Å | 2.47 |
| 3 | C1-S2-C3-O4 8°; S2-C3-C5-O6 -10°; C3-C5-O6-H21 76°; C5-C7-C8-C9 72°; C7-C8-C9-O10 -80°; hydrogen bond O6-H···O16 2.06 Å; hydrogen bond O10-H···O6 1.93 Å | 2.85 |
| 4 | C1-S2-C3-O4 8°; S2-C3-C5-O6 -7°; C3-C5-O6-H21 76°; C5-C7-C8-C9 174°; C7-C8-C9-O10 -56°; hydrogen bond O6-H···O17 2.11 Å | 3.39 |